**Calculated geometry and vibrations (isolated molecules, Å, at the energy minimum)**

CC[C@H]1C(=O)NC(=O)[C@H]1c1cccs1, C10H11NO2S

Vibrational wavenumbers, cm⁻¹: 38, 44, 81, 112, 126, 142, 173, 226, 263, 280, 316, 406, 419, 504, 537, 571, 579, 630, 646, 656, 678, 711, 727, 748, 785, 798, 844, 858, 879, 915, 925, 974, 989, 1057, 1072, 1099, 1112, 1158, 1194, 1217, 1225, 1235, 1282, 1298, 1319, 1343, 1357, 1370, 1399, 1402, 1420, 1482, 1499, 1508, 1515, 1579, 1805, 1846, 3017, 3037, 3060, 3095, 3106, 3116, 3123, 3208, 3228, 3257, 3622
Zero-point energy: 5.346 eV
Entropy at 298.15 K (vibrations below 60 cm^-1 counted as 60): 471.5 J/(mol K)
Rotational constants (GHz): 0.845, 0.559, 0.457

25
CC[C@H]1C(=O)NC(=O)[C@H]1c1cccs1 C10H11NO2S
C -1.680 -1.810 0.895
C -0.818 -0.733 1.537
C -1.028 0.626 0.893
C -0.391 1.774 1.661
O -0.272 1.892 2.852
N -0.005 2.722 0.723
C -0.175 2.325 -0.592
O -0.025 3.025 -1.558
C -0.538 0.839 -0.558
C 0.661 0.029 -0.957
C 0.714 -0.933 -1.926
C 2.004 -1.516 -2.061
C 2.908 -0.981 -1.192
S 2.202 0.233 -0.211
H -1.437 -1.936 -0.159
H -1.530 -2.770 1.386
H -2.739 -1.559 0.971
H 0.235 -1.009 1.478
H -1.058 -0.635 2.596
H -2.100 0.851 0.910
H 0.333 3.636 0.977
H -1.319 0.654 -1.292
H -0.142 -1.207 -2.523
H 2.248 -2.290 -2.772
H 3.951 -1.224 -1.078

O[C@H]([C@H]1CCC[C@H]2CCCCC[C@H]21)[C@H]1CCCCCc2[nH]cnc21, C21H34N2O

Vibrational wavenumbers, cm⁻¹: 29, 38, 47, 78, 94, 103, 124, 148, 174, 180, 193, 200, 213, 227, 248, 255, 273, 284, 307, 321, 347, 352, 381, 390, 403, 411, 449, 468, 488, 502, 510, 534, 558, 597, 617, 631, 651, 671, 690, 733, 748, 762, 784, 787, 797, 817, 817, 835, 859, 873, 886, 901, 915, 926, 945, 954, 957, 968, 977, 986, 992, 1002, 1026, 1036, 1050, 1064, 1072, 1080, 1100, 1101, 1107, 1112, 1118, 1124, 1133, 1139, 1151, 1152, 1167, 1180, 1203, 1206, 1228, 1230, 1236, 1244, 1261, 1265, 1273, 1275, 1291, 1299, 1307, 1308, 1318, 1326, 1331, 1334, 1342, 1348, 1355, 1368, 1371, 1374, 1375, 1379, 1382, 1384, 1388, 1391, 1394, 1400, 1401, 1407, 1410, 1416, 1422, 1476, 1483, 1486, 1486, 1487, 1490, 1493, 1493, 1495, 1496, 1500, 1503, 1508, 1510, 1516, 1526, 1646, 2981, 3002, 3008, 3009, 3009, 3010, 3014, 3019, 3022, 3022, 3023, 3025, 3025, 3028, 3034, 3035, 3040, 3045, 3050, 3052, 3060, 3061, 3067, 3068, 3072, 3072, 3080, 3082, 3087, 3089, 3093, 3263, 3670, 3684
Zero-point energy: 14.448 eV
Entropy at 298.15 K (vibrations below 60 cm^-1 counted as 60): 624.7 J/(mol K)
Rotational constants (GHz): 0.351, 0.181, 0.160

58
O[C@H]([C@H]1CCC[C@H]2CCCCC[C@H]21)[C@H]1CCCCCc2[nH]cnc21 C21H34N2O
O -0.667 -3.099 -0.920
C -0.818 -1.870 -0.225
C -1.231 -0.758 -1.200
C -2.634 -1.033 -1.741
C -3.018 -0.036 -2.828
C -2.866 1.406 -2.351
C -1.465 1.652 -1.789
C -1.210 3.129 -1.475
C -1.764 3.692 -0.165
C -0.996 3.195 1.061
C -1.484 1.859 1.631
C -2.026 0.872 0.599
C -1.138 0.674 -0.642
C 0.432 -1.547 0.605
C 0.712 -2.649 1.635
C 1.690 -2.271 2.752
C 3.178 -2.181 2.360
C 3.762 -0.769 2.290
C 3.020 0.178 1.334
C 2.695 -0.485 0.046
N 3.559 -0.615 -1.019
C 2.976 -1.446 -1.922
N 1.808 -1.868 -1.500
C 1.620 -1.271 -0.265
H 0.126 -2.993 -1.465
H -1.636 -2.047 0.480
H -0.530 -0.817 -2.041
H -2.674 -2.053 -2.123
H -3.354 -0.974 -0.917
H -4.038 -0.219 -3.169
H -2.363 -0.189 -3.692
H -3.629 1.630 -1.600
H -3.041 2.095 -3.181
H -0.771 1.397 -2.599
H -1.603 3.715 -2.311
H -0.129 3.301 -1.465
H -1.680 4.779 -0.213
H -2.832 3.475 -0.064
H -1.039 3.943 1.854
H 0.058 3.112 0.783
H -2.272 2.047 2.364
H -0.664 1.392 2.183
H -2.178 -0.085 1.102
H -3.022 1.191 0.291
H -0.097 0.855 -0.353
H 0.216 -0.635 1.171
H -0.243 -2.919 2.095
H 1.067 -3.543 1.119
H 1.369 -1.330 3.212
H 1.589 -3.027 3.533
H 3.329 -2.681 1.401
H 3.773 -2.737 3.086
H 3.764 -0.323 3.287
H 4.808 -0.843 1.980
H 2.078 0.491 1.789
H 3.605 1.086 1.178
H 4.446 -0.157 -1.124
H 3.436 -1.697 -2.861

O[C@H]([C@H]1CCC[C@@H]2CCCCC[C@H]21)[C@H]1CCCCCc2[nH]cnc21, C21H34N2O

Vibrational wavenumbers, cm⁻¹: 17, 35, 61, 67, 93, 110, 120, 141, 142, 159, 191, 209, 225, 254, 264, 293, 300, 315, 323, 331, 359, 368, 378, 384, 409, 424, 440, 465, 482, 505, 517, 533, 542, 564, 592, 665, 680, 697, 699, 734, 735, 777, 794, 802, 812, 817, 820, 836, 840, 850, 881, 883, 905, 918, 929, 962, 967, 968, 976, 998, 1001, 1012, 1025, 1038, 1048, 1067, 1076, 1091, 1094, 1103, 1111, 1123, 1123, 1133, 1140, 1145, 1146, 1151, 1168, 1175, 1199, 1211, 1222, 1232, 1251, 1253, 1263, 1265, 1272, 1276, 1291, 1306, 1308, 1312, 1317, 1319, 1344, 1347, 1353, 1360, 1362, 1371, 1374, 1379, 1380, 1383, 1386, 1388, 1391, 1392, 1399, 1402, 1406, 1411, 1412, 1417, 1429, 1482, 1486, 1487, 1488, 1488, 1490, 1490, 1492, 1494, 1497, 1500, 1501, 1502, 1507, 1528, 1531, 1622, 2963, 2965, 2988, 3002, 3005, 3006, 3009, 3013, 3014, 3017, 3020, 3022, 3024, 3034, 3036, 3045, 3050, 3052, 3052, 3055, 3056, 3061, 3064, 3064, 3066, 3072, 3082, 3090, 3098, 3112, 3123, 3264, 3600, 3668
Zero-point energy: 14.462 eV
Entropy at 298.15 K (vibrations below 60 cm^-1 counted as 60): 624.6 J/(mol K)
Rotational constants (GHz): 0.470, 0.126, 0.120

58
O[C@H]([C@H]1CCC[C@@H]2CCCCC[C@H]21)[C@H]1CCCCCc2[nH]cnc21 C21H34N2O
O -0.208 0.662 1.644
C 0.266 0.130 0.418
C -0.921 -0.133 -0.513
C -1.850 -1.270 -0.069
C -2.842 -0.861 1.015
C -3.634 0.372 0.596
C -2.708 1.540 0.264
C -3.501 2.820 -0.042
C -3.907 3.057 -1.499
C -2.825 3.777 -2.303
C -1.577 2.959 -2.620
C -0.912 2.260 -1.435
C -1.760 1.116 -0.866
C 1.158 -1.113 0.706
C 1.448 -1.979 -0.523
C 1.857 -3.428 -0.217
C 2.933 -3.681 0.835
C 4.343 -3.238 0.462
C 4.470 -1.743 0.132
C 3.747 -0.870 1.104
N 4.444 -0.163 2.064
C 3.549 0.464 2.861
N 2.324 0.199 2.488
C 2.419 -0.639 1.386
H 0.563 0.728 2.231
H 0.910 0.873 -0.075
H -0.468 -0.430 -1.464
H -1.272 -2.136 0.260
H -2.416 -1.595 -0.949
H -2.302 -0.639 1.936
H -3.520 -1.693 1.220
H -4.252 0.136 -0.280
H -4.319 0.664 1.396
H -2.101 1.734 1.148
H -2.922 3.690 0.283
H -4.394 2.809 0.587
H -4.804 3.679 -1.513
H -4.183 2.117 -1.985
H -3.248 4.132 -3.246
H -2.532 4.671 -1.742
H -1.834 2.191 -3.358
H -0.851 3.617 -3.104
H -0.665 2.979 -0.648
H 0.040 1.856 -1.789
H -2.403 0.771 -1.689
H 0.596 -1.715 1.430
H 2.179 -1.478 -1.158
H 0.544 -2.051 -1.123
H 2.155 -3.906 -1.155
H 0.954 -3.950 0.113
H 2.962 -4.754 1.033
H 2.643 -3.208 1.775
H 5.010 -3.474 1.295
H 4.696 -3.814 -0.396
H 5.527 -1.465 0.127
H 4.111 -1.555 -0.877
H 5.444 -0.118 2.141
H 3.838 1.095 3.683

O[C@H]([C@H]1CCC[C@@H]2CCCCC[C@H]21)[C@@H]1CCCCCc2[nH]cnc21, C21H34N2O

Vibrational wavenumbers, cm⁻¹: 26, 39, 55, 66, 95, 107, 148, 153, 175, 188, 208, 212, 231, 236, 250, 272, 285, 299, 316, 330, 340, 365, 373, 384, 400, 415, 444, 462, 480, 504, 513, 517, 539, 586, 615, 645, 656, 667, 692, 737, 769, 786, 791, 805, 812, 819, 822, 844, 861, 870, 873, 882, 896, 925, 957, 958, 964, 967, 974, 985, 1000, 1024, 1033, 1041, 1051, 1066, 1069, 1083, 1090, 1106, 1111, 1118, 1122, 1123, 1132, 1136, 1148, 1152, 1169, 1183, 1196, 1201, 1230, 1233, 1235, 1255, 1261, 1268, 1278, 1285, 1290, 1296, 1301, 1308, 1315, 1320, 1335, 1336, 1340, 1353, 1360, 1365, 1366, 1368, 1372, 1378, 1385, 1388, 1392, 1392, 1395, 1396, 1400, 1403, 1409, 1415, 1419, 1470, 1480, 1486, 1487, 1488, 1490, 1491, 1492, 1495, 1495, 1498, 1500, 1505, 1513, 1516, 1531, 1641, 2977, 2997, 3001, 3005, 3006, 3008, 3010, 3010, 3012, 3015, 3018, 3023, 3024, 3025, 3033, 3040, 3041, 3050, 3051, 3052, 3056, 3058, 3059, 3061, 3069, 3072, 3080, 3085, 3088, 3116, 3125, 3262, 3670, 3676
Zero-point energy: 14.459 eV
Entropy at 298.15 K (vibrations below 60 cm^-1 counted as 60): 620.5 J/(mol K)
Rotational constants (GHz): 0.346, 0.178, 0.160

58
O[C@H]([C@H]1CCC[C@@H]2CCCCC[C@H]21)[C@@H]1CCCCCc2[nH]cnc21 C21H34N2O
O 2.353 -1.539 -0.333
C 1.083 -0.917 -0.190
C 0.003 -1.794 -0.853
C 0.399 -3.274 -0.898
C 0.392 -3.910 0.486
C -0.963 -3.746 1.163
C -1.389 -2.280 1.227
C -2.727 -2.114 1.956
C -2.831 -0.819 2.762
C -2.953 0.464 1.948
C -1.895 0.655 0.863
C -2.074 -0.319 -0.308
C -1.395 -1.694 -0.193
C 1.129 0.509 -0.772
C 1.717 0.531 -2.195
C 1.151 1.617 -3.106
C 1.291 3.066 -2.629
C 0.290 3.494 -1.539
C 0.932 3.834 -0.194
C 1.808 2.759 0.356
N 2.812 3.054 1.259
C 3.465 1.904 1.551
N 2.955 0.891 0.896
C 1.909 1.407 0.145
H 2.958 -0.968 0.163
H 0.863 -0.826 0.879
H -0.112 -1.457 -1.889
H -0.328 -3.793 -1.531
H 1.377 -3.384 -1.360
H 1.166 -3.439 1.097
H 0.649 -4.968 0.410
H -1.724 -4.309 0.610
H -0.935 -4.161 2.173
H -0.635 -1.756 1.825
H -3.558 -2.193 1.247
H -2.842 -2.949 2.652
H -3.690 -0.882 3.434
H -1.946 -0.752 3.403
H -2.923 1.312 2.636
H -3.936 0.491 1.468
H -1.981 1.677 0.483
H -0.894 0.577 1.296
H -3.149 -0.474 -0.431
H -1.745 0.144 -1.242
H -2.017 -2.377 -0.787
H 0.105 0.871 -0.811
H 2.802 0.636 -2.123
H 1.544 -0.436 -2.669
H 0.090 1.416 -3.291
H 1.649 1.526 -4.074
H 1.158 3.714 -3.496
H 2.313 3.232 -2.278
H -0.255 4.380 -1.868
H -0.465 2.720 -1.398
H 1.542 4.734 -0.321
H 0.149 4.090 0.526
H 3.016 3.963 1.630
H 4.293 1.862 2.236

CNc1cc2nc(C(N)=O)nnc2cc1NO/C=C\[C@H]1CCCO1, C15H18N6O3

Vibrational wavenumbers, cm⁻¹: 10, 16, 26, 36, 39, 46, 62, 91, 100, 128, 155, 172, 180, 204, 214, 226, 230, 269, 283, 309, 352, 354, 373, 382, 433, 452, 471, 478, 505, 531, 550, 570, 583, 593, 614, 638, 659, 662, 677, 714, 731, 762, 773, 781, 792, 836, 859, 866, 871, 894, 901, 914, 938, 942, 951, 963, 1003, 1015, 1043, 1072, 1097, 1108, 1111, 1120, 1139, 1150, 1174, 1182, 1186, 1198, 1217, 1222, 1250, 1254, 1269, 1275, 1298, 1309, 1340, 1348, 1363, 1366, 1379, 1391, 1430, 1449, 1462, 1480, 1490, 1496, 1502, 1505, 1505, 1528, 1540, 1552, 1562, 1599, 1613, 1679, 1720, 1784, 3018, 3018, 3036, 3053, 3061, 3087, 3102, 3120, 3128, 3150, 3191, 3217, 3224, 3236, 3452, 3584, 3597, 3746
Zero-point energy: 9.110 eV
Entropy at 298.15 K (vibrations below 60 cm^-1 counted as 60): 658.1 J/(mol K)
Rotational constants (GHz): 0.393, 0.091, 0.076

42
CNc1cc2nc(C(N)=O)nnc2cc1NO/C=C\[C@H]1CCCO1 C15H18N6O3
C 4.486 0.029 -2.311
N 3.086 -0.150 -1.981
C 2.610 0.324 -0.779
C 3.417 0.816 0.218
C 2.842 1.269 1.426
N 3.624 1.759 2.406
C 2.979 2.164 3.478
C 3.805 2.729 4.617
N 3.065 3.118 5.679
O 5.012 2.812 4.552
N 1.640 2.133 3.683
N 0.864 1.662 2.740
C 1.437 1.226 1.601
C 0.607 0.696 0.580
C 1.184 0.240 -0.566
N 0.458 -0.298 -1.649
O -0.889 -0.527 -1.284
C -1.725 -0.074 -2.284
C -2.953 -0.564 -2.416
C -3.535 -1.646 -1.575
C -4.653 -1.194 -0.642
C -5.410 -2.499 -0.430
C -5.326 -3.137 -1.813
O -4.147 -2.614 -2.434
H 4.793 1.078 -2.274
H 5.104 -0.537 -1.616
H 4.659 -0.357 -3.311
H 2.451 -0.000 -2.750
H 4.488 0.893 0.108
H 2.066 3.021 5.654
H 3.538 3.512 6.469
H -0.458 0.641 0.738
H 0.837 -1.208 -1.902
H -1.308 0.715 -2.892
H -3.588 -0.132 -3.177
H -2.743 -2.127 -0.991
H -5.280 -0.461 -1.152
H -4.271 -0.749 0.275
H -6.436 -2.358 -0.099
H -4.893 -3.114 0.307
H -5.253 -4.223 -1.775
H -6.186 -2.868 -2.430